Computed conformers of CCCP (gas phase, atoms numbered as in the SMILES, hydrogens last, ±0.4 kJ/mol):

conformer: shape | energy above the lowest (kJ/mol)
- 1: C1-C2-C3-P4 -179°; C2-C3-P4-H12 47° | 0.00
- 2: C1-C2-C3-P4 -178°; C2-C3-P4-H12 -74° | 2.50
- 3: C1-C2-C3-P4 -70°; C2-C3-P4-H12 -45° | 3.24
- 4: C1-C2-C3-P4 66°; C2-C3-P4-H12 -178° | 3.75